**Reaction energies (calculated, isolated molecules, 298.15 K, ±3 kJ/mol)**

reaction	type	ΔH (kJ/mol)	Gibbs energy of reaction (kJ/mol)
NC(=O)N1CCC(N)C1 + O ⇌ N + NC1CCN(C(=O)O)C1	hydrolysis of the C(=O)-N bond	-4.5	-4.2
NC(=O)N1CCC(S)C1 + ClCl ⇌ NC(=O)N1CC(S)C(Cl)C1 + Cl	chlorination of a saturated carbon	-125.2	-121.2
NC(=O)N1CCCC1 + O ⇌ N + O=C(O)N1CCCC1	hydrolysis of the C(=O)-N bond	-5.1	-5.0
NC1CCN(C(=O)O)C1 + CO ⇌ COC(=O)N1CCC(N)C1 + O	esterification with methanol	-16.6	-11.7